Calculated bonds broken and formed (isolated molecules, 298.15 K, bond dissociation enthalpies in kJ/mol, ±2 kJ/mol)

N#CC1CCCC(C(=O)O)N1 + methane, C -> CC1CCCC(C#N)N1 + formic acid, O=CO: ΔH 28.6 kJ/mol
  broken: C-C in N#CC1CCCC(C(=O)O)N1 359.8, C-H in methane, C 438.0
  formed: C-C in CC1CCCC(C#N)N1 357.6, C-H in formic acid, O=CO 411.6

N#CC1CCCC(C=O)N1 + water, O -> formic acid, O=CO + N#CC1CCCCN1: ΔH -27.7 kJ/mol
  broken: C-C in N#CC1CCCC(C=O)N1 324.2, O-H in water, O 496.4
  formed: C-O in formic acid, O=CO 456.8, C-H in N#CC1CCCCN1 391.5